Calculated reaction energies (isolated molecules, 298.15 K, ±0.03 eV)

reaction: ΔH (eV), Gibbs energy of reaction (eV)
COOc1ccc(Br)cc1 + Cl (hydrogen chloride) → COOc1ccc(Cl)cc1 + Br (hydrogen bromide): 0.050, 0.048
COOc1ccc(Br)cc1 + [H][H] (hydrogen) → CO (methanol) + Oc1ccc(Br)cc1: -3.063, -3.209
COOc1ccc(C(=O)OC)cc1 + O (water) → CO (methanol) + COOc1ccc(C(=O)O)cc1: 0.210, 0.156
COOc1ccc(C(=O)OC)cc1 + C (methane) → COC=O (methyl formate) + COOc1ccc(C)cc1: 0.481, 0.354
COOc1ccc(C(C)C)cc1 + ClCl (chlorine) → COOc1ccc(C(C)C)cc1Cl + Cl (hydrogen chloride): -1.199, -1.172
COOc1ccc(C(C)C)cc1 + ClCl (chlorine) → COOc1ccc(C(C)CCl)cc1 + Cl (hydrogen chloride): -1.260, -1.236